Reaction enthalpies from bond strengths (calculated, isolated molecules, 298.15 K, bond dissociation enthalpies in kJ/mol, from a machine-learned potential, ±2 kJ/mol)

CC(C)(N)CF + C -> CCC(C)(C)N + F
Broken: C-F in CC(C)(N)CF 475.9, C-H in C 438.0
Formed: C-C in CCC(C)(C)N 371.4, F-H in F 570.3
ΔH = 913.9 - 941.7 = -27.8 kJ/mol

CC(C)(N)CS(C)(=O)=O + Cl -> CC(N)(Cl)CS(C)(=O)=O + C
Broken: C-C in CC(C)(N)CS(C)(=O)=O 331.1, Cl-H in Cl 431.1
Formed: C-Cl in CC(N)(Cl)CS(C)(=O)=O 327.5, C-H in C 438.0
ΔH = 762.2 - 765.5 = -3.3 kJ/mol

CC(C)(N)C[N+](=O)[O-] + F -> CC(C)(F)C[N+](=O)[O-] + N
Broken: C-N in CC(C)(N)C[N+](=O)[O-] 355.7, F-H in F 570.3
Formed: C-F in CC(C)(F)C[N+](=O)[O-] 470.8, N-H in N 448.6
ΔH = 926.0 - 919.4 = 6.6 kJ/mol